**Enthalpies of isomers (computed, gas phase, 298.15 K)**

**C15H20N2OS (±3 kJ/mol)**

isomer,ΔH relative to the lowest isomer listed (kJ/mol)
C#Cc1n[nH]cc1C[C@@]12CCCCCO[C@@H]1CSC2,311.5
C[C@@H]1Cc2ccc3c(c2C1)[C@@H](SC/C=N\O)NCC3,186.6
C=Cc1cc(CO[C@@H]2CC[C@H]3NCS[C@H]3C2)ccn1,158.6
O=C(N[C@@H]1CC[C@@H]2CCC[C@@H]2C1)[C@H]1Cc2scnc21,139.9
N[C@@H]1C[C@@]2(CC(=O)c3ccccc3)SCCC[C@H]2N1,56.5
O=C(Nc1ccccc1)[C@@H]1C[C@H]2CCNCC[C@@H]2S1,23.6
O=C(N[C@@H]1CCCCCS1)N1CCc2ccccc21,3.4
O=C(N[C@@H]1CSC[C@H]2CCC[C@@H]2C1)c1ccccn1,0.0

**C8H16N2O (±0.9 kJ/mol)**

isomer,ΔH relative to the lowest isomer listed (kJ/mol)
CN(C)[C@@H]1CC[C@H](CN)C1=O,4.1
CN(C)[C@@H]1CC[C@@H](CN)C1=O,0.0

**C10H11NO3 (±1 kJ/mol)**

isomer,ΔH relative to the lowest isomer listed (kJ/mol)
O=C(C[C@@H]1CO1)[C@H](O)c1ccncc1,3.2
O=C(C[C@@H]1CO1)[C@@H](O)c1ccncc1,0.0

**C8H10BrP (±1.9 kJ/mol)**

isomer,ΔH relative to the lowest isomer listed (kJ/mol)
Cc1ccc([P@@H]CBr)cc1,75.7
CP(C)c1ccc(Br)cc1,55.4
Cc1ccc(C[P@@H]Br)cc1,0.0

**C12H15F (±1 kJ/mol)**

isomer,ΔH relative to the lowest isomer listed (kJ/mol)
F[C@@H]1CCC[C@H]1Cc1ccccc1,3.8
F[C@@H]1CCC[C@@H]1Cc1ccccc1,0.0

**C4H8FNS (±0.7 kJ/mol)**

isomer,ΔH relative to the lowest isomer listed (kJ/mol)
C/N=C(\CF)SC,4.1
C/N=C(/CF)SC,0.0